## Computed enthalpies of homolysis of NC(N)C(=O)OCC=O (isolated molecules, 298.15 K, some bonds left out, ±0.5 kcal/mol)

bond	radicals formed	enthalpy of homolysis (kcal/mol)
C-N	[NH2] + N[CH]C(=O)OCC=O	68.6
C-H	N[C](N)C(=O)OCC=O + [H]	74.7
C-C	[CH2]OC(=O)C(N)N + [CH]=O	81.0
C-C	N[CH]N + O=[C]OCC=O	86.9
C-H	NC(N)C(=O)OC[C]=O + [H]	88.9
C-H	NC(N)C(=O)O[CH]C=O + [H]	89.0
C-O	NC(N)[C]=O + [O]CC=O	99.1
N-H	[NH]C(N)C(=O)OCC=O + [H]	102.3